## Electron affinities of radicals, calculated (gas phase, 298.15 K, from a machine-learned potential, ±0.02 eV)

radical,anion,electron affinity (eV)
C#CCC=CC(=O)[CH]C(C)C,C#CCC=CC(=O)[CH-]C(C)C,2.116
[C]#CCC=CC(=O)CC(C)C,[C-]#CCC=CC(=O)CC(C)C,3.234